**Calculated bonds broken and formed (isolated molecules, 298.15 K, bond dissociation enthalpies in kJ/mol, machine-learned potential, ±2 kJ/mol)**

CCCC(O)CCl + Cl (hydrogen chloride) -> OC(CCl)CCCCl + [H][H] (hydrogen): ΔH 62.5 kJ/mol
  broken: C-H in CCCC(O)CCl 426.0, Cl-H in Cl (hydrogen chloride) 431.1
  formed: C-Cl in OC(CCl)CCCCl 359.2, H-H in [H][H] (hydrogen) 435.4

COc1cncc(S(C)(=O)=O)c1 + CCl (chloromethane) -> C (methane) + COc1cc(S(C)(=O)=O)cnc1Cl: ΔH -20.7 kJ/mol
  broken: H-C in COc1cncc(S(C)(=O)=O)c1 446.1, C-Cl in CCl (chloromethane) 349.7
  formed: H-C in C (methane) 438.0, C-Cl in COc1cc(S(C)(=O)=O)cnc1Cl 378.5